Computed forces (±0.009 eV/Å), one bond to hydrogen stretched or pressed. Atoms in the order of the SMILES, hydrogens last

| molecule | bond | relaxed length (Å) | length (Å) | force on H, away from its neighbour (eV/Å) | energy above the relaxed shape (eV) |
| --- | --- | --- | --- | --- | --- |
| CC(C)C(O)(O)CP(C)C | C10–H27 | 1.091 | 1.418 | -4.333 | 0.967 |
| OCCc1ccccc1 | C5–H15 | 1.082 | 0.953 | 6.639 | 0.380 |
| C=C[C@H](OC/C=C\C(=C)C)[S@](C)=O | C1–H14 | 1.080 | 0.993 | 3.973 | 0.159 |
| CC(=O)CSSCc1ccc(C)cc1 | C7–H20 | 1.091 | 1.309 | -3.858 | 0.515 |
| COCCC(=N)OCc1ccc(Cl)cc1 | C15–H29 | 1.082 | 0.952 | 6.614 | 0.376 |
| C=CC/C(CCC)=N\O | C1–H10 | 1.080 | 1.404 | -4.788 | 1.050 |